## Vibrations, computed (isolated molecules, harmonic)

### C=C[C@H]1C(=O)OC[C@@H]1CO, C7H10O3

Frequencies (harmonic, cm-1): 59, 68, 104, 166, 192, 236, 239, 279, 301, 412, 523, 535, 613, 637, 680, 716, 873, 919, 942, 946, 984, 1000, 1012, 1072, 1108, 1126, 1154, 1165, 1192, 1216, 1230, 1276, 1287, 1305, 1329, 1370, 1373, 1424, 1455, 1468, 1525, 1534, 1696, 1849, 3010, 3041, 3054, 3055, 3076, 3138, 3145, 3158, 3241, 3864
Zero-point energy: 103.5 kcal/mol
Entropy at 298.15 K (vibrations below 60 cm^-1 counted as 60): 413.0 J/(mol K)
Rotational constants (GHz): 1.586, 1.300, 0.807

### C=C[C@H]1C(=O)OC[C@H]1[S@@](C)=O, C7H10O3S

Frequencies (harmonic, cm-1): 56, 75, 79, 142, 156, 212, 232, 242, 289, 326, 354, 370, 448, 523, 581, 639, 690, 701, 728, 781, 863, 950, 952, 957, 968, 990, 1017, 1021, 1078, 1085, 1111, 1166, 1204, 1212, 1245, 1255, 1305, 1308, 1330, 1336, 1396, 1460, 1466, 1474, 1528, 1695, 1854, 3033, 3045, 3062, 3094, 3146, 3146, 3153, 3163, 3164, 3242
Zero-point energy: 103.1 kcal/mol
Entropy at 298.15 K (vibrations below 60 cm^-1 counted as 60): 440.0 J/(mol K)
Rotational constants (GHz): 1.285, 0.895, 0.609

### C=C[C@H]1C(=O)OC[C@@H]1[S@](C)=O, C7H10O3S

Frequencies (harmonic, cm-1): 54, 72, 100, 137, 153, 195, 220, 229, 276, 293, 361, 415, 470, 544, 584, 613, 627, 698, 722, 796, 895, 938, 940, 951, 964, 998, 1026, 1052, 1078, 1084, 1115, 1154, 1202, 1205, 1252, 1284, 1309, 1326, 1335, 1366, 1408, 1453, 1462, 1479, 1529, 1696, 1856, 2994, 3045, 3062, 3074, 3142, 3151, 3152, 3160, 3178, 3243
Zero-point energy: 103.1 kcal/mol
Entropy at 298.15 K (vibrations below 60 cm^-1 counted as 60): 440.8 J/(mol K)
Rotational constants (GHz): 1.454, 0.764, 0.594

### C=C[C@H]1C(=O)OC[C@@H]1[S@@](C)=O, C7H10O3S

Frequencies (harmonic, cm-1): 36, 67, 84, 145, 161, 204, 210, 236, 265, 280, 356, 418, 456, 520, 544, 618, 679, 703, 719, 795, 886, 938, 954, 957, 965, 990, 1011, 1077, 1084, 1110, 1113, 1139, 1186, 1207, 1245, 1287, 1300, 1329, 1338, 1346, 1412, 1455, 1466, 1473, 1526, 1696, 1854, 3024, 3049, 3058, 3073, 3143, 3145, 3152, 3153, 3171, 3244
Zero-point energy: 103.0 kcal/mol
Entropy at 298.15 K (vibrations below 60 cm^-1 counted as 60): 442.7 J/(mol K)
Rotational constants (GHz): 1.368, 0.823, 0.592

### C=C[C@H]1C(=O)OC[C@H]1SC, C7H10O2S

Frequencies (harmonic, cm-1): 61, 80, 99, 168, 184, 221, 225, 238, 312, 382, 445, 523, 583, 640, 683, 719, 739, 779, 864, 945, 946, 976, 980, 1000, 1000, 1018, 1079, 1098, 1158, 1205, 1217, 1241, 1260, 1311, 1314, 1333, 1370, 1394, 1468, 1480, 1491, 1526, 1698, 1850, 3021, 3048, 3051, 3102, 3136, 3138, 3147, 3150, 3183, 3243
Zero-point energy: 100.8 kcal/mol
Entropy at 298.15 K (vibrations below 60 cm^-1 counted as 60): 419.9 J/(mol K)
Rotational constants (GHz): 1.350, 1.133, 0.843

### C=C[C@H]1C(=O)OC[C@@H]1SC, C7H10O2S

Frequencies (harmonic, cm-1): 54, 71, 107, 143, 163, 187, 194, 261, 288, 368, 422, 528, 582, 614, 636, 720, 738, 845, 896, 947, 955, 977, 986, 1004, 1024, 1056, 1071, 1085, 1161, 1192, 1219, 1244, 1277, 1312, 1328, 1361, 1366, 1398, 1459, 1478, 1492, 1529, 1694, 1853, 2998, 3044, 3049, 3061, 3132, 3141, 3149, 3152, 3176, 3244
Zero-point energy: 100.7 kcal/mol
Entropy at 298.15 K (vibrations below 60 cm^-1 counted as 60): 426.7 J/(mol K)
Rotational constants (GHz): 1.716, 0.893, 0.635